Bonds broken and formed, calculated (gas phase, 298.15 K, bond dissociation enthalpies in kJ/mol, ±1.7 kJ/mol):

NC[SiH3] + BrBr (bromine) -> [SiH3]CBr + NBr; broken C-N in NC[SiH3] 334.1, Br-Br in BrBr (bromine) 192.5; formed C-Br in [SiH3]CBr 282.0, N-Br in NBr 217.8; ΔH 526.6 - 499.8 = 26.8 kJ/mol

N=CC=O + OO (hydrogen peroxide) -> O=CC=NO + O (water); broken N-H in N=CC=O 381.4, O-O in OO (hydrogen peroxide) 209.5; formed N-O in O=CC=NO 269.0, H-O in O (water) 496.4; ΔH 590.9 - 765.4 = -174.5 kJ/mol